**Computed conformers of O=C(c1ccccc1)N1CC[C@@H](C(F)F)[C@H](CCO)[C@H]1NO (gas phase, atoms numbered as in the SMILES, hydrogens last, machine-learned potential, ±0.1 kcal/mol)**

| conformer | shape | energy above the lowest (kcal/mol) |
| --- | --- | --- |
| 1 | O1-C2-C3-C4 39°; O1-C2-N9-C10 -147°; C11-C12-C13-F14 -71°; C12-C16-C17-C18 155°; C16-C17-C18-O19 -67° | 0.00 |
| 2 | O1-C2-C3-C4 43°; O1-C2-N9-C10 3°; C11-C12-C13-F14 -75°; C12-C16-C17-C18 63°; C16-C17-C18-O19 55° | 0.73 |
| 3 | O1-C2-C3-C4 42°; O1-C2-N9-C10 -143°; C11-C12-C13-F14 78°; C12-C16-C17-C18 -61°; C16-C17-C18-O19 -61°; hydrogen bond N21-H···O1 2.03 Å | 1.82 |
| 4 | O1-C2-C3-C4 42°; O1-C2-N9-C10 -143°; C11-C12-C13-F14 -52°; C12-C16-C17-C18 -63°; C16-C17-C18-O19 72°; hydrogen bond N21-H···O1 1.99 Å | 1.83 |
| 5 | O1-C2-C3-C4 66°; O1-C2-N9-C10 -176°; C11-C12-C13-F14 69°; C12-C16-C17-C18 -171°; C16-C17-C18-O19 90°; hydrogen bond O19-H···O1 2.22 Å | 2.46 |